Calculated geometry and vibrations (gas phase, Å, at the energy minimum)

CS(=O)(=O)/C=C/Cc1ccc(C#N)cc1, C11H11NO2S

Vibrational wavenumbers, cm⁻¹: 27, 28, 35, 93, 103, 145, 163, 198, 214, 240, 304, 318, 335, 382, 400, 407, 431, 506, 512, 548, 549, 598, 655, 696, 741, 753, 796, 820, 839, 857, 887, 940, 974, 977, 987, 992, 1004, 1013, 1042, 1128, 1176, 1200, 1203, 1219, 1226, 1236, 1319, 1320, 1349, 1353, 1370, 1379, 1444, 1462, 1462, 1476, 1550, 1613, 1662, 1686, 2282, 3036, 3061, 3074, 3166, 3168, 3177, 3182, 3184, 3192, 3210, 3212
Zero-point energy: 124.8 kcal/mol
Entropy at 298.15 K (vibrations below 60 cm^-1 counted as 60): 504.8 J/(mol K)
Rotational constants (GHz): 1.108, 0.233, 0.217

26
CS(=O)(=O)/C=C/Cc1ccc(C#N)cc1
O -0.987 -1.556 -3.411
H 1.498 -2.033 1.019
C -2.363 0.610 -3.069
C 1.602 1.773 1.671
C -0.969 -1.013 1.507
H -3.054 1.068 -2.369
H -1.667 -0.513 2.182
O -3.159 -1.705 -2.208
C 0.345 -0.287 1.493
C 4.025 1.784 1.321
H 3.653 -0.826 0.923
H -0.836 -2.022 1.905
C 2.739 -0.296 1.146
S -1.941 -1.005 -2.496
H -0.144 -0.205 -1.078
H 1.640 2.837 1.854
C 0.397 1.087 1.724
C -1.104 -0.695 -0.986
H -0.514 1.626 1.950
H -2.584 -1.630 0.122
C 2.777 1.080 1.379
H -2.835 0.468 -4.039
C 1.528 -0.968 1.204
N 5.031 2.356 1.272
H -1.455 1.197 -3.178
C -1.622 -1.132 0.160

CS(=O)(=O)/C=C\Cc1ccc(C#N)cc1, C11H11NO2S

Vibrational wavenumbers, cm⁻¹: 20, 31, 49, 63, 126, 129, 180, 214, 223, 253, 302, 336, 362, 387, 408, 420, 453, 489, 538, 548, 571, 586, 656, 675, 720, 741, 770, 822, 837, 860, 874, 936, 974, 976, 978, 1002, 1006, 1038, 1042, 1129, 1172, 1186, 1200, 1218, 1230, 1262, 1321, 1330, 1351, 1353, 1369, 1397, 1446, 1458, 1462, 1486, 1547, 1613, 1658, 1673, 2281, 3054, 3058, 3133, 3149, 3164, 3174, 3179, 3193, 3199, 3210, 3210
Zero-point energy: 125.0 kcal/mol
Entropy at 298.15 K (vibrations below 60 cm^-1 counted as 60): 502.7 J/(mol K)
Rotational constants (GHz): 1.547, 0.224, 0.208

26
CS(=O)(=O)/C=C\Cc1ccc(C#N)cc1
H -1.098 0.655 3.668
H 2.067 0.933 0.846
C 1.014 0.848 1.095
H -0.577 -0.570 1.342
O -2.072 1.180 1.110
C 0.451 -1.695 -3.182
C -0.545 -0.477 -1.359
H 2.201 -2.175 -0.326
C 0.401 1.976 1.462
O -1.613 3.538 1.745
N 0.451 -2.403 -5.676
H -0.764 2.356 4.135
H -1.314 0.178 -0.973
C 0.443 -0.954 -0.495
H -2.443 1.820 3.844
C 0.438 -0.530 0.956
C 1.435 -1.798 -0.991
C -0.546 -0.847 -2.695
C -1.402 1.693 3.557
H 1.059 -1.218 1.530
H -1.314 -0.486 -3.364
S -1.308 2.144 1.852
H 0.928 2.919 1.518
C 0.451 -2.085 -4.562
H 2.211 -2.830 -2.711
C 1.446 -2.171 -2.328

COc1ccc(CC(O)(O)C(=O)O)cc1, C10H12O5

Vibrational wavenumbers, cm⁻¹: 35, 46, 58, 66, 100, 164, 183, 221, 262, 264, 312, 323, 346, 361, 382, 426, 446, 450, 473, 525, 553, 574, 606, 645, 673, 727, 762, 784, 812, 829, 846, 865, 935, 952, 983, 995, 1033, 1082, 1090, 1132, 1151, 1183, 1197, 1206, 1214, 1236, 1267, 1293, 1318, 1339, 1340, 1361, 1385, 1456, 1480, 1482, 1491, 1507, 1518, 1555, 1628, 1664, 1820, 3022, 3069, 3090, 3132, 3160, 3173, 3193, 3209, 3221, 3765, 3768, 3769
Zero-point energy: 134.4 kcal/mol
Entropy at 298.15 K (vibrations below 60 cm^-1 counted as 60): 502.2 J/(mol K)
Rotational constants (GHz): 1.878, 0.259, 0.247

27
COc1ccc(CC(O)(O)C(=O)O)cc1
H 1.802 1.810 -0.827
H -2.881 0.932 -1.437
C -0.785 0.945 -0.957
H -4.022 -0.007 2.728
O 2.090 -1.505 -0.476
H -0.488 1.368 -1.906
C -2.516 0.134 0.511
H 2.294 -0.668 -2.970
O 4.406 0.180 -0.128
C -0.214 0.085 1.201
C 1.655 0.879 -0.279
H -3.836 -1.632 2.025
O 4.341 -0.370 -2.301
H 2.206 0.941 0.657
C -1.559 -0.176 1.470
H -5.355 -0.737 1.807
C -4.277 -0.645 1.880
C -2.121 0.699 -0.706
H 5.352 0.170 -0.322
H 1.151 -1.588 -0.271
H -1.835 -0.607 2.419
O 1.681 -0.227 -2.370
O -3.851 -0.068 0.661
C 2.257 -0.259 -1.105
H 0.526 -0.149 1.957
C 3.779 -0.151 -1.260
C 0.196 0.645 -0.003